## Electron affinities of radicals, computed (gas phase, 298.15 K, ±0.02 eV)

{"radical": "C1CC2O[N]CC2N1", "anion": "C1CC2O[N-]CC2N1", "electron_affinity_ev": 0.589}
{"radical": "C1CC2ONCC2[N]1", "anion": "C1CC2ONCC2[N-]1", "electron_affinity_ev": 1.239}